Tautomeric equilibria, computed (isolated molecules, 298.15 K, ±0.4 kcal/mol):

tautomer A	tautomer B	ΔH (A to B) (kcal/mol)	ΔG (A to B) (kcal/mol)
C1=CC2=NCNC2=CN1	c1cc2c(cn1)NCN2	-8.0	-7.4
C=C(C)c1cccc(C=CC=C(O)O)c1	C=C(C)c1cccc(C=CCC(=O)O)c1	-19.5	-19.3
OC1=CC(Oc2ccccc2)CO1	O=C1CC(Oc2ccccc2)CO1	-21.5	-21.4
COC1=NCC(=S)C=C1	COc1ccc(S)cn1	-20.7	-20.9
C=CN1CC(Cl)C=C1O	C=CN1CC(Cl)CC1=O	-23.7	-23.3
CNc1nc(F)c(C)[nH]1	CNc1nc(C)c(F)[nH]1	4.1	4.1
CN=c1[nH]c(C)c(F)[nH]1	CNc1nc(C)c(F)[nH]1	-9.5	-9.8
CC(O)=NCC(O)=NCS	CC(=O)NCC(=O)NCS	-27.5	-28.5
C=C(O)NC=C(O)NCS	CC(=O)NCC(=O)NCS	-52.7	-52.2
CC(O)=NC=C(O)NCS	CC(=O)NCC(=O)NCS	-32.8	-33.0
C=C(O)NCC(O)=NCS	CC(=O)NCC(=O)NCS	-40.1	-40.6
C#Cc1ccc(=N)[nH]c1	C#Cc1ccc(N)nc1	-13.6	-13.7